Reaction thermochemistry (computed, isolated molecules, 298.15 K, machine-learned potential, ±0.03 eV):

reaction                                                                                   reaction enthalpy (eV)
C=CCOc1cccc(OC)c1 + nitric acid, O[N+](=O)[O-] ⇌ C=CCOc1cc(OC)ccc1[N+](=O)[O-] + water, O  -1.125
C=CCOc1cccc(OC)c1 + methane, C ⇌ ethylene, C=C + CCOc1cccc(OC)c1                           0.144